**Computed enthalpies of isomers (isolated molecules, 298.15 K)**

C9H17OPS (±2 kJ/mol):

isomer: enthalpy above the lowest of these (kJ/mol)
C=C[C@H](CCO)S/C=C\P(C)C: 120.6
C=C[C@H](COC)S/C=C/P(C)C: 168.3
CP(C)[C@H]1CC[C@H]2OCS[C@H]2C1: 0.0
CP(C)CSC(=O)CC1CCC1: 40.2

C9H9BF3NO2 (±1.1 kJ/mol):

OB(O)[C@H]1N[C@@H]1c1ccc(C(F)(F)F)cc1: 0.0
OB(O)[C@H]1N[C@H]1c1ccc(C(F)(F)F)cc1: 0.2

C12H9NO3 (±3 kJ/mol):

O=[N+]([O-])c1ccc(Oc2ccccc2)cc1: 0.0
O=[N+]([O-])Oc1ccc(-c2ccccc2)cc1: 81.5

C19H18O3 (±1.3 kJ/mol):

C#C/C=C\c1cc(C(=O)OC)c2cc(CC)c(OC)cc2c1: 4.2
C#C/C=C/c1cc(C(=O)OC)c2cc(CC)c(OC)cc2c1: 0.0

C12H18N6O4SSi (±1.4 kJ/mol):

C[Si](C)(C)c1cc(CS(N)(=O)=O)cc(Nc2nnon2)c1/C=N\O: 16.8
C[Si](C)(C)c1cc(CS(N)(=O)=O)cc(Nc2nnon2)c1/C=N/O: 0.0

C8H10O2 (±0.8 kJ/mol):

C#C/C=C/[C@H](C=O)COC: 4.3
C#C/C=C\[C@H](C=O)COC: 0.0

C14H11FO2 (±1.1 kJ/mol):

O=C[C@H](/C=C/c1ccc(F)cc1)c1ccco1: 0.0
O=C[C@H](/C=C\c1ccc(F)cc1)c1ccco1: 2.4

C7H10ClNO (±0.8 kJ/mol):

NC(=O)[C@H]1CCC=C[C@H]1Cl: 4.9
NC(=O)[C@H]1CCC=C[C@@H]1Cl: 0.0